# Bond lengths and angles of C=CC(=C=O)CO (calculated, isolated molecules, atoms numbered as in the SMILES, hydrogens last)

bond,length (Å)
C1=C2,1.337
C2-C3,1.462
C3=C4,1.323
C4=O5,1.161
C3-C6,1.506
C6-O7,1.418

angle,value (degrees)
C1-C2-C3,123.8
C2-C3-C4,120.0
C2-C3-C6,122.5
C4-C3-C6,117.5
C3-C4-O5,179.0
C3-C6-O7,113.3